Calculated reaction energies (gas phase, 298.15 K, from a machine-learned potential, ±0.6 kcal/mol)

reaction,ΔH (kcal/mol),ΔG (kcal/mol)
COC1CCCC1 (methoxycyclopentane) + ClCl (chlorine) -> COC1CCCC1Cl + Cl (hydrogen chloride),-32.5,-31.7
COC1CCCC1 (methoxycyclopentane) + ClCl (chlorine) -> COC1(Cl)CCCC1 + Cl (hydrogen chloride),-36.5,-35.2
CP(C)C1CCCC1 (dimethylphosphinocyclopentane) + ClCl (chlorine) -> CP(C)C1CCCC1Cl + Cl (hydrogen chloride),-32.2,-30.8
CP(C)C1CCCC1 (dimethylphosphinocyclopentane) + ClCl (chlorine) -> CP(CCl)C1CCCC1 + Cl (hydrogen chloride),-27.7,-27.0